Calculated enthalpies of isomers of C6H11NO2S (isolated molecules, 298.15 K, machine-learned potential, ±0.8 kJ/mol)

isomer,relative enthalpy (kJ/mol)
CS(=O)(=O)/C=C(/N)C1CC1,20.6
CS(=O)(=O)/C=C(\N)C1CC1,0.0